## Bond lengths and angles (calculated, isolated molecules, atoms numbered as in the SMILES, hydrogens last)

### COCC(=O)O[C@@H](C)CF

bond	length (Å)
C1-O2	1.415
O2-C3	1.391
C3-C4	1.518
C4=O5	1.201
C4-O6	1.344
O6-C7	1.440
C7-C8	1.514
C7-C9	1.504
C9-F10	1.382

angle	value (degrees)
C1-O2-C3	112.8
O2-C3-C4	113.6
C3-C4-O5	126.0
C3-C4-O6	109.4
O5-C4-O6	124.6
C4-O6-C7	116.0
O6-C7-C8	110.1
O6-C7-C9	105.9
C8-C7-C9	111.6
C7-C9-F10	110.3

### COC[C@@H](O)[C@@H](O)c1ccncc1

bond	length (Å)
C1-O2	1.411
O2-C3	1.414
C3-C4	1.514
C4-O5	1.418
C4-C6	1.529
C6-O7	1.410
C6-C8	1.503
C8:C9	1.393
C9:C10	1.388
C10:N11	1.336
N11:C12	1.335
C12:C13	1.391
C13:C8	1.389

angle	value (degrees)
C1-O2-C3	111.8
O2-C3-C4	106.2
C3-C4-O5	110.0
C3-C4-C6	113.2
O5-C4-C6	105.5
C4-C6-O7	110.1
C4-C6-C8	111.4
O7-C6-C8	109.6
C6-C8-C9	120.3
C6-C8-C13	122.0
C9-C8-C13	117.7
C8-C9-C10	119.1
C9-C10-N11	123.8
C10-N11-C12	116.5

### CC(=O)N[C@@]1(Br)CCC[C@@H](C)S1

bond	length (Å)
C1-C2	1.509
C2=O3	1.211
C2-N4	1.381
N4-C5	1.426
C5-Br6	2.023
C5-C7	1.523
C7-C8	1.524
C8-C9	1.523
C9-C10	1.520
C10-C11	1.520
C10-S12	1.813
S12-C5	1.805

angle	value (degrees)
C1-C2-O3	122.4
C1-C2-N4	114.0
O3-C2-N4	123.5
C2-N4-C5	125.0
N4-C5-Br6	108.6
N4-C5-C7	114.1
N4-C5-S12	104.6
Br6-C5-C7	107.7
Br6-C5-S12	109.4
C7-C5-S12	112.3
C5-C7-C8	114.1
C7-C8-C9	114.1
C8-C9-C10	113.1
C9-C10-C11	112.3